**Deprotonation enthalpies, calculated (isolated molecules, 298.15 K, ±0.5 kcal/mol)**

CC(=O)C1CCN(CO)C(=O)C1:

ion formed,atom,deprotonation enthalpy (kcal/mol)
[CH2-]C(=O)C1CCN(CO)C(=O)C1,C,355.7
CC(=O)[C-]1CCN(CO)C(=O)C1,C,356.4
CC(=O)C1[CH-]C(=O)N(CO)CC1,C,360.2
CC(=O)C1CCN(C[O-])C(=O)C1,O,361.0

COC(=O)CC(O)CC(=O)O:

ion formed,atom,deprotonation enthalpy (kcal/mol)
COC(=O)CC(O)CC(=O)[O-],O,332.9
COC(=O)[CH-]C(O)CC(=O)O,C,350.2
COC(=O)CC(O)[CH-]C(=O)O,C,356.9

N#CC(CO)CCC(=O)O:

ion formed,atom,deprotonation enthalpy (kcal/mol)
N#CC(CO)CCC(=O)[O-],O,327.4
N#CC(CO)C[CH-]C(=O)O,C,346.9
N#C[C-](CO)CCC(=O)O,C,362.4

CS(=O)(=O)CSCBr:

ion formed,atom,deprotonation enthalpy (kcal/mol)
CS(=O)(=O)[CH-]SCBr,C,347.1
[CH2-]S(=O)(=O)CSCBr,C,357.1

C#CC1CN(C(F)(F)F)CCO1:

ion formed,atom,deprotonation enthalpy (kcal/mol)
[C-]#CC1CN(C(F)(F)F)CCO1,C,369.5